Effects of one substituent (computed, isolated molecules, 298.15 K, ±0.5 kcal/mol)

Bond dissociation enthalpy:

substituent	molecule	product	bond dissociation enthalpy (kcal/mol)
carboxymethyl	C=C=CCC(=O)O	[CH]=C=CCC(=O)O + [H]	89.7
chloromethyl	C=C=CCCl	[CH]=C=CCCl + [H]	90.1
4-chlorophenyl	C=C=Cc1ccc(Cl)cc1	[CH]=C=Cc1ccc(Cl)cc1 + [H]	84.0
bromo	C=C=CBr	[CH]=C=CBr + [H]	89.2
methoxymethyl	C=C=CCOC	[CH]=C=CCOC + [H]	90.5

substituent	molecule	product	bond dissociation enthalpy (kcal/mol)
carboxy	CC(=O)NCC(C#N)C(=O)O	[CH2]NC(C)=O + N#C[CH]C(=O)O	75.1
H	CC(=O)NCCC#N	[CH2]NC(C)=O + [CH2]C#N	78.1
4-methylphenyl	CC(=O)NCC(C#N)c1ccc(C)cc1	[CH2]NC(C)=O + Cc1ccc([CH]C#N)cc1	66.8
methoxycarbonyl	COC(=O)C(C#N)CNC(C)=O	COC(=O)[CH]C#N + [CH2]NC(C)=O	75.7
tert-butyl	CC(=O)NCC(C#N)C(C)(C)C	[CH2]NC(C)=O + CC(C)(C)[CH]C#N	76.4

Proton affinity:

substituent	molecule	product	proton affinity (kcal/mol)
bromo	Brc1cccnc1Cc1ccccc1	Brc1ccc[nH+]c1Cc1ccccc1	228.0
dimethylamino	CN(C)c1cccnc1Cc1ccccc1	CN(C)c1ccc[nH+]c1Cc1ccccc1	237.2
H	c1ccc(Cc2ccccn2)cc1 (2-benzylpyridine)	c1ccc(Cc2cccc[nH+]2)cc1	231.9
2-oxopropyl	CC(=O)Cc1cccnc1Cc1ccccc1	CC(=O)Cc1ccc[nH+]c1Cc1ccccc1	234.3
carboxymethyl	O=C(O)Cc1cccnc1Cc1ccccc1	O=C(O)Cc1ccc[nH+]c1Cc1ccccc1	233.8